# Reaction thermochemistry (computed, gas phase, 298.15 K, ±0.5 to 1.1 kcal/mol)

| reaction | type | heat of reaction (kcal/mol) |
| --- | --- | --- |
| CCc1cnc(N)nc1 + C ⇌ CC + Cc1cnc(N)nc1 | exchange of groups with methane | 2.7 |
| CCc1cnc(N)nc1 + ClCl ⇌ Nc1ncc(CCCl)cn1 + Cl | chlorination of a saturated carbon | -28.6 |
| CCc1cnc(N)nc1 + ClCl ⇌ CCc1cnc(N)nc1Cl + Cl | chlorination of the aromatic ring | -32.1 |
| CCc1cnc(N)nc1 + ClCl ⇌ CC(Cl)c1cnc(N)nc1 + Cl | chlorination of a saturated carbon | -29.8 |
| CCc1cnc(N)nc1 + O[N+](=O)[O-] ⇌ CCc1cnc(N)nc1[N+](=O)[O-] + O | nitration of the aromatic ring with nitric acid | -27.4 |
| CCc1cnc(NC(C)=O)nc1 + O[N+](=O)[O-] ⇌ CCc1cnc(NC(C)=O)nc1[N+](=O)[O-] + O | nitration of the aromatic ring with nitric acid | -26.4 |
| CCc1cnc(NC(C)=O)nc1 + ClCl ⇌ CCc1cnc(NC(C)=O)nc1Cl + Cl | chlorination of the aromatic ring | -31.6 |
| CCc1cnc(NC(C)=O)nc1 + O ⇌ CC(=O)O + CCc1cnc(N)nc1 | hydrolysis of the C(=O)-N bond | -2.4 |
| CCc1cnc(NC(C)=O)nc1 + ClCl ⇌ CC(=O)Nc1ncc(CCCl)cn1 + Cl | chlorination of a saturated carbon | -28.2 |
| CCc1cnc(NC(C)=O)nc1 + C ⇌ CC + CC(=O)Nc1ncc(C)cn1 | exchange of groups with methane | 2.7 |
| CCc1cnc(NC(C)=O)nc1 + ClCl ⇌ CCc1cnc(NC(=O)CCl)nc1 + Cl | chlorination of a saturated carbon | -23.9 |
| c1ncc2conc2n1 + O[N+](=O)[O-] ⇌ O=[N+]([O-])c1ncnc2nocc12 + O | nitration of the aromatic ring with nitric acid | -26.1 |
| c1ncc2conc2n1 + O[N+](=O)[O-] ⇌ O=[N+]([O-])c1onc2ncncc12 + O | nitration of the aromatic ring with nitric acid | -19.5 |
| c1ncc2conc2n1 + ClCl ⇌ Clc1ncnc2nocc12 + Cl | chlorination of the aromatic ring | -31.4 |
| c1ncc2conc2n1 + ClCl ⇌ Clc1ncc2conc2n1 + Cl | chlorination of the aromatic ring | -29.2 |
| CS(=O)(=O)c1cccc(S(=O)(=O)NCC=O)c1 + C ⇌ CC=O + CNS(=O)(=O)c1cccc(S(C)(=O)=O)c1 | exchange of groups with methane | 3.6 |
| CS(=O)(=O)c1cccc(S(=O)(=O)NCC=O)c1 + NO ⇌ CS(=O)(=O)c1cccc(S(=O)(=O)NCC=NO)c1 + O | oxime formation | -14.4 |
| CS(=O)(=O)c1cccc(S(=O)(=O)NCC=O)c1 + CN ⇌ CN=CCNS(=O)(=O)c1cccc(S(C)(=O)=O)c1 + O | imine formation with methylamine | -7.3 |
| CS(=O)(=O)c1cccc(S(=O)(=O)NCC=O)c1 + C ⇌ C=O + CCNS(=O)(=O)c1cccc(S(C)(=O)=O)c1 | exchange of groups with methane | 10.0 |
| CS(=O)(=O)c1cccc(S(=O)(=O)NCC=O)c1 + CO ⇌ COC(O)CNS(=O)(=O)c1cccc(S(C)(=O)=O)c1 | addition of methanol to the carbonyl group | -11.8 |
| CS(=O)(=O)c1cccc(S(=O)(=O)NCC=O)c1 + [H][H] ⇌ CS(=O)(=O)c1cccc(S(=O)(=O)NCCO)c1 | hydrogenation of the C=O bond | -18.6 |
| CS(=O)(=O)c1cccc(S(=O)(=O)NCC=O)c1 + ClCl ⇌ CS(=O)(=O)c1cccc(S(=O)(=O)NCC=O)c1Cl + Cl | chlorination of the aromatic ring | -21.2 |
| CS(=O)(=O)c1cccc(S(=O)(=O)NCC=O)c1 + ClCl ⇌ CS(=O)(=O)c1cccc(S(=O)(=O)NC(Cl)C=O)c1 + Cl | chlorination of a saturated carbon | -26.4 |
| CS(=O)(=O)COC(=O)NCC(F)(F)F + O ⇌ CS(=O)(=O)COC(=O)O + NCC(F)(F)F | hydrolysis of the C(=O)-N bond | 7.5 |
| CS(=O)(=O)COC(=O)NCC(F)(F)F + ClCl ⇌ CS(=O)(=O)COC(=O)NC(Cl)C(F)(F)F + Cl | chlorination of a saturated carbon | -24.9 |
| CS(=O)(=O)COC(=O)NCC(F)(F)F + C ⇌ CC(F)(F)F + CNC(=O)OCS(C)(=O)=O | exchange of groups with methane | 0.2 |
| CS(=O)(=O)COC(=O)NCC(F)(F)F + O ⇌ CS(=O)(=O)CO + O=C(O)NCC(F)(F)F | hydrolysis of the C(=O)-O bond | -0.3 |
| CS(=O)(=O)COC(=O)NCC(F)(F)F + ClCl ⇌ CS(=O)(=O)C(Cl)OC(=O)NCC(F)(F)F + Cl | chlorination of a saturated carbon | -24.0 |
| CS(=O)(=O)COC(=O)NCC(F)(F)F + C ⇌ CCNC(=O)OCS(C)(=O)=O + FC(F)F | exchange of groups with methane | 6.3 |
| Brc1cocc1Br + ClCl ⇌ Clc1occ(Br)c1Br + Cl | chlorination of the aromatic ring | -25.8 |
| Brc1cocc1Br + O[N+](=O)[O-] ⇌ O=[N+]([O-])c1occ(Br)c1Br + O | nitration of the aromatic ring with nitric acid | -21.4 |
| Brc1cocc1Br + Cl ⇌ Clc1cocc1Br + Br | exchange of bromine for chlorine | 1.6 |
| CC(C)(C)CNc1cccc(S(C)(=O)=O)c1 + ClCl ⇌ CC(C)(C)CNc1cccc(S(=O)(=O)CCl)c1 + Cl | chlorination of a saturated carbon | -23.8 |
| CC(C)(C)CNc1cccc(S(C)(=O)=O)c1 + ClCl ⇌ CC(C)(C)CNc1cc(S(C)(=O)=O)ccc1Cl + Cl | chlorination of the aromatic ring | -30.6 |
| CC(C)(C)CNc1cccc(S(C)(=O)=O)c1 + O[N+](=O)[O-] ⇌ CC(C)(C)CNc1cc([N+](=O)[O-])cc(S(C)(=O)=O)c1 + O | nitration of the aromatic ring with nitric acid | -29.3 |
| CC(C)(C)CNc1cccc(S(C)(=O)=O)c1 + O[N+](=O)[O-] ⇌ CC(C)(C)CNc1ccc([N+](=O)[O-])c(S(C)(=O)=O)c1 + O | nitration of the aromatic ring with nitric acid | -24.6 |
| CC(C)(C)CNc1cccc(S(C)(=O)=O)c1 + ClCl ⇌ CC(C)(C)C(Cl)Nc1cccc(S(C)(=O)=O)c1 + Cl | chlorination of a saturated carbon | -33.5 |
| CC(C)(C)CNc1cccc(S(C)(=O)=O)c1 + C ⇌ CC + CC(C)CNc1cccc(S(C)(=O)=O)c1 | exchange of groups with methane | 4.6 |
| CC(C)(C)CNc1cccc(S(C)(=O)=O)c1 + ClCl ⇌ CC(C)(C)CNc1cc(Cl)cc(S(C)(=O)=O)c1 + Cl | chlorination of the aromatic ring | -28.8 |
| COC(CNC(C)=O)=NCC#N + [H][H] ⇌ COC(CNC(C)=O)NCC#N | hydrogenation of the C=N bond | -13.7 |
| COC(CNC(C)=O)=NCC#N + O ⇌ COC(CNC(C)=O)=NCC(N)=O | addition of water to the C≡N bond | -20.2 |
| COC(CNC(C)=O)=NCC#N + ClCl ⇌ CC(=O)NCC(=NCC#N)OCCl + Cl | chlorination of a saturated carbon | -28.1 |
| COC(CNC(C)=O)=NCC#N + O ⇌ CC(=O)O + COC(CN)=NCC#N | hydrolysis of the C(=O)-N bond | 6.9 |
| COC(CNC(C)=O)=NCC#N + ClCl ⇌ COC(CNC(=O)CCl)=NCC#N + Cl | chlorination of a saturated carbon | -26.8 |
| COC(CNC(C)=O)=NCC#N + C ⇌ C#N + CCN=C(CNC(C)=O)OC | exchange of groups with methane | 8.6 |
| COC(=O)C1CCN(C(C)(C)C)C(=O)C1 + C ⇌ CC + COC(=O)C1CCN(C(C)C)C(=O)C1 | exchange of groups with methane | 0.8 |
| COC(=O)C1CCN(C(C)(C)C)C(=O)C1 + O ⇌ CC(C)(C)N1CCC(C(=O)O)CC1=O + CO | hydrolysis of the C(=O)-O bond | 5.1 |
| COC(=O)C1CCN(C(C)(C)C)C(=O)C1 + ClCl ⇌ COC(=O)C1CCN(C(C)(C)CCl)C(=O)C1 + Cl | chlorination of a saturated carbon | -30.1 |
| COC(=O)C1CCN(C(C)(C)C)C(=O)C1 + ClCl ⇌ CC(C)(C)N1CCC(C(=O)OCCl)CC1=O + Cl | chlorination of a saturated carbon | -28.3 |
| Nc1ccc(CC(=O)NCc2ccncc2)cc1 + ClCl ⇌ Nc1ccc(CC(=O)NC(Cl)c2ccncc2)cc1 + Cl | chlorination of a saturated carbon | -29.4 |
| Nc1ccc(CC(=O)NCc2ccncc2)cc1 + ClCl ⇌ Nc1ccc(C(Cl)C(=O)NCc2ccncc2)cc1 + Cl | chlorination of a saturated carbon | -27.5 |
| Nc1ccc(CC(=O)NCc2ccncc2)cc1 + O[N+](=O)[O-] ⇌ Nc1ccc(CC(=O)NCc2ccncc2)c([N+](=O)[O-])c1 + O | nitration of the aromatic ring with nitric acid | -31.1 |
| Nc1ccc(CC(=O)NCc2ccncc2)cc1 + C ⇌ CC(=O)NCc1ccncc1 + Cc1ccc(N)cc1 | exchange of groups with methane | 4.6 |
| Nc1ccc(CC(=O)NCc2ccncc2)cc1 + C ⇌ CCc1ccc(N)cc1 + O=CNCc1ccncc1 | exchange of groups with methane | 10.9 |
| Nc1ccc(CC(=O)NCc2ccncc2)cc1 + O ⇌ NCc1ccncc1 + Nc1ccc(CC(=O)O)cc1 | hydrolysis of the C(=O)-N bond | 8.5 |
| Nc1ccc(CC(=O)NCc2ccncc2)cc1 + ClCl ⇌ Nc1ccc(CC(=O)NCc2ccncc2Cl)cc1 + Cl | chlorination of the aromatic ring | -30.0 |
| Nc1ccc(CC(=O)NCc2ccncc2)cc1 + ClCl ⇌ Nc1ccc(CC(=O)NCc2ccncc2)c(Cl)c1 + Cl | chlorination of the aromatic ring | -29.6 |
| CC(=O)CNC(=O)C(CC(N)=O)[N+](=O)[O-] + CO ⇌ COC(C)(O)CNC(=O)C(CC(N)=O)[N+](=O)[O-] | addition of methanol to the carbonyl group | -9.7 |
| CC(=O)CNC(=O)C(CC(N)=O)[N+](=O)[O-] + O ⇌ CC(=O)CN + NC(=O)CC(C(=O)O)[N+](=O)[O-] | hydrolysis of the C(=O)-N bond | 11.4 |
| CC(=O)CNC(=O)C(CC(N)=O)[N+](=O)[O-] + O ⇌ CC(O)(O)CNC(=O)C(CC(N)=O)[N+](=O)[O-] | hydration of the carbonyl group | -6.6 |
| CC(=O)CNC(=O)C(CC(N)=O)[N+](=O)[O-] + ClCl ⇌ CC(=O)CNC(=O)C(C(Cl)C(N)=O)[N+](=O)[O-] + Cl | chlorination of a saturated carbon | -21.9 |
| CC(=O)CNC(=O)C(CC(N)=O)[N+](=O)[O-] + [H][H] ⇌ CC(O)CNC(=O)C(CC(N)=O)[N+](=O)[O-] | hydrogenation of the C=O bond | -14.2 |
| CC(=O)CNC(=O)C(CC(N)=O)[N+](=O)[O-] + C#N ⇌ CC(O)(C#N)CNC(=O)C(CC(N)=O)[N+](=O)[O-] | addition of hydrogen cyanide to the carbonyl group | -9.7 |
| CC(=O)CNC(=O)C(CC(N)=O)[N+](=O)[O-] + O ⇌ CC(=O)CNC(=O)C(CC(=O)O)[N+](=O)[O-] + N | hydrolysis of the C(=O)-N bond | 2.9 |
| CC(=O)Oc1ccc(CO)cn1 + ClCl ⇌ CC(=O)Oc1ccc(C(O)Cl)cn1 + Cl | chlorination of a saturated carbon | -32.4 |
| CC(=O)Oc1ccc(CO)cn1 + C ⇌ CC(=O)Oc1ccc(C)cn1 + CO | exchange of groups with methane | 4.4 |
| CC(=O)Oc1ccc(CO)cn1 + O[N+](=O)[O-] ⇌ CC(=O)Oc1ccc(CO)c([N+](=O)[O-])n1 + O | nitration of the aromatic ring with nitric acid | -27.9 |
| CC(=O)Oc1ccc(CO)cn1 + ClCl ⇌ O=C(CCl)Oc1ccc(CO)cn1 + Cl | chlorination of a saturated carbon | -22.6 |
| CC(=O)Oc1ccc(CO)cn1 + ClCl ⇌ CC(=O)Oc1cc(Cl)c(CO)cn1 + Cl | chlorination of the aromatic ring | -29.0 |
| CC(=O)Oc1ccc(CO)cn1 ⇌ CC(=O)Oc1ccc(C=O)cn1 + [H][H] | loss of hydrogen from the alcohol | 14.8 |
| CC(=O)Oc1ccc(CO)cn1 + O[N+](=O)[O-] ⇌ CC(=O)Oc1ncc(CO)cc1[N+](=O)[O-] + O | nitration of the aromatic ring with nitric acid | -24.8 |
| CC(=O)Oc1ccc(CO)cn1 + ClCl ⇌ CC(=O)Oc1ccc(CO)c(Cl)n1 + Cl | chlorination of the aromatic ring | -30.8 |